**Fish of single atoms of S and Zn, Zn7S8, computed**

Start (Å):
S 6.44 -0.09 -0.05
Zn 4.39 1.07 0.05
S 2.33 1.99 0.07
Zn 0.34 3.08 0.06
S -1.40 1.98 -0.06
Zn -3.02 0.42 0.09
S -4.88 -1.02 0.04
Zn -6.40 -2.28 0.02
S -6.30 -0.03 -0.17
Zn -6.45 2.26 -0.02
S -4.81 0.91 0.03
Zn -1.42 -2.00 0.12
S 0.40 -2.99 -0.14
Zn 2.31 -2.01 -0.10
S 4.39 -1.03 -0.04

Relaxed: Zn6S8 and Zn
Energy released: 17.7 eV, ±2%

Heated to 2200 K, 1.5 ps at each temperature: Zn5S8 and 2 Zn

---

**Heart of single atoms of F and Li, Li10F10**

Start (Å):
F (0.11, 1.93, -0.01); Li (0.80, 3.46, 0.05); F (2.43, 4.29, -0.07); Li (4.10, 4.17, 0.10); F (5.39, 3.06, 0.11); Li (5.87, 1.42, 0.01); F (5.30, -0.33, 0.00); Li (4.18, -1.62, 0.01); F (2.84, -2.93, 0.06); Li (1.58, -4.12, -0.00); F (0.44, -5.42, 0.03); Li (-1.49, -4.08, -0.07); F (-2.96, -2.84, -0.17); Li (-4.17, -1.62, -0.02); F (-5.40, -0.29, -0.07); Li (-5.93, 1.36, 0.03); F (-5.44, 3.00, 0.07); Li (-4.13, 4.19, -0.06); F (-2.20, 4.35, -0.00); Li (-0.83, 3.38, 0.05)

Relaxed: Li10F10
Energy released: 92 kcal/mol, ±2%

---

**Heart of single atoms of Mg, Mg20**

Start (Å):
Mg (0.04, 2.19, 0.06); Mg (0.88, 3.74, -0.15); Mg (2.58, 4.82, 0.03); Mg (4.56, 4.65, 0.09); Mg (6.07, 3.39, -0.06); Mg (6.55, 1.52, -0.02); Mg (6.01, -0.35, 0.05); Mg (4.77, -1.98, 0.06); Mg (3.23, -3.19, 0.00); Mg (1.62, -4.57, 0.01); Mg (0.42, -6.02, -0.02); Mg (-1.72, -4.59, -0.04); Mg (-3.18, -3.28, -0.02); Mg (-4.70, -1.80, -0.02); Mg (-5.92, -0.37, 0.05); Mg (-6.58, 1.58, 0.03); Mg (-6.05, 3.39, 0.07); Mg (-4.53, 4.77, 0.02); Mg (-2.44, 4.83, 0.06); Mg (-0.86, 3.88, 0.01)

Relaxed: Mg20
Energy released: 1297 kcal/mol, ±2%

Heated to 2200 K, 1.5 ps at each temperature: 2 Mg3, Mg2 and 12 Mg

---

**Snake of single atoms of C and H, C3H8**

Start (Å):
C 0.56 0.89 0.01
H 1.25 1.26 0.05
C 2.02 0.65 -0.00
H 2.57 -0.18 0.02
H 3.16 -1.06 -0.03
H 3.97 -1.36 -0.09
H 4.69 -0.68 0.03
H 5.15 0.26 0.04
C 5.76 0.97 -0.08
H 6.62 1.18 -0.17
H 7.22 0.43 0.06

Relaxed: C2H2, CH3, H2 and H
Energy released: 1653 kJ/mol, ±2%

Heated to 2200 K, 1.5 ps at each temperature: C2H3, CH3 and H2

---

**Stick-man of single atoms of Be and O, Be10O10**

Start (Å):
Be 1.59 0.03 0.00
Be 0.83 1.30 0.06
Be -0.76 1.21 -0.02
O -1.39 0.11 0.07
O -0.69 -1.20 0.10
O 0.78 -1.32 -0.10
Be -0.03 -2.84 0.07
Be -0.07 -4.39 -0.02
O 0.07 -5.91 -0.02
O -3.51 -0.11 -0.04
O -2.43 -0.96 0.05
Be 1.00 -2.43 0.02
Be 2.23 -1.76 -0.04
O 3.42 -0.95 0.01
Be -2.50 -9.94 -0.01
Be -1.79 -8.86 0.08
O -1.06 -7.66 0.06
Be 1.07 -7.69 0.03
O 1.87 -8.77 -0.05
O 2.47 -9.86 0.02

Relaxed: Be4O4, 2 Be3O2 and O2
Energy released: 58.4 eV, ±2%

Heated to 2200 K, 1.5 ps at each temperature: Be4O5, Be3O2, Be2O, O2 and Be

---

**Tree of single atoms of S and Zn, Zn8S4**

Start (Å):
Zn (0.06, 0.02, -0.01); Zn (-0.07, 2.07, -0.04); Zn (-0.01, 3.96, 0.03); Zn (0.04, 6.15, -0.02); Zn (-0.10, 8.14, -0.09); Zn (0.08, 10.06, -0.08); S (-4.43, 4.31, -0.13); S (-2.18, 3.71, -0.00); S (2.20, 3.53, -0.04); S (4.52, 4.29, 0.03); Zn (-2.91, 8.05, -0.00); Zn (2.89, 7.96, 0.03)

Relaxed: Zn6S4 and 2 Zn
Energy released: 11.6 eV, ±2%

Heated to 2200 K, 1.5 ps at each temperature: Zn5S2, Zn2S2 and Zn